**Bond lengths and angles of O=C(O)N(F)C1CC1 (computed, isolated molecules, atoms numbered as in the SMILES, hydrogens last)**

bond: length (Å)
O1=C2: 1.194
C2-O3: 1.330
C2-N4: 1.421
N4-F5: 1.439
N4-C6: 1.424
C6-C7: 1.501
C7-C8: 1.495
C8-C6: 1.499

angle: value (degrees)
O1-C2-O3: 124.2
O1-C2-N4: 120.6
O3-C2-N4: 115.0
C2-N4-F5: 108.5
C2-N4-C6: 116.3
F5-N4-C6: 108.0
N4-C6-C7: 114.8
N4-C6-C8: 115.4
C7-C6-C8: 59.8
C6-C7-C8: 60.0
C7-C8-C6: 60.1